# Geometry and vibrations of FC(F)(F)c1ccc(-c2cc(Br)[nH]n2)cc1, C10H6BrF3N2 (calculated, gas phase, Å, at the energy minimum)

Harmonic vibrations (cm^-1): 4, 11, 44, 69, 114, 166, 197, 203, 267, 303, 354, 398, 408, 421, 473, 504, 508, 521, 586, 604, 643, 655, 705, 708, 758, 792, 805, 851, 869, 958, 977, 991, 999, 1036, 1063, 1092, 1128, 1164, 1176, 1203, 1207, 1210, 1280, 1325, 1341, 1358, 1395, 1441, 1480, 1481, 1553, 1584, 1630, 1671, 3195, 3205, 3212, 3219, 3283, 3674
Zero-point energy: 92.2 kcal/mol
Entropy at 298.15 K (vibrations below 60 cm^-1 counted as 60): 494.8 J/(mol K)
Rotational constants (GHz): 1.817, 0.113, 0.109

22
FC(F)(F)c1ccc(-c2cc(Br)[nH]n2)cc1 C10H6BrF3N2
Br -3.484 -2.838 3.647
C -0.087 -0.247 0.270
C -2.083 -2.141 2.647
H -0.485 -3.242 3.486
C 1.083 1.370 -1.675
H 1.885 -1.014 0.592
H -1.927 0.714 -0.293
F 2.076 3.450 -2.146
H -0.891 2.139 -2.010
C 1.716 2.276 -2.687
H 2.930 0.423 -1.135
C 1.286 -0.320 0.022
F 2.821 1.742 -3.219
C 1.869 0.486 -0.943
C -2.067 -1.195 1.654
N -0.814 -2.557 2.830
C -0.284 1.453 -1.438
F 0.884 2.558 -3.696
N 0.050 -1.937 2.012
C -0.863 0.646 -0.470
H -2.914 -0.664 1.263
C -0.702 -1.104 1.290